Electron affinities of radicals (calculated, gas phase, 298.15 K, ±0.5 kcal/mol):

radical	anion	electron affinity (kcal/mol)
[CH2]C(=O)c1cccnc1OC	[CH2-]C(=O)c1cccnc1OC	47.3
[C]#CC1CCC=CC1C(C)(C)C	[C-]#CC1CCC=CC1C(C)(C)C	70.3
[O]C(=O)c1cscc1-c1ccccc1	O=C([O-])c1cscc1-c1ccccc1	84.8